Calculated proton affinities (gas phase, 298.15 K, ±0.5 kcal/mol)

C=CC=CN(C)C

ion formed,atom,proton affinity (kcal/mol)
C=CC=C[NH+](C)C,N,220.6

F[SiH2]OCC1CC1

ion formed,atom,proton affinity (kcal/mol)
F[SiH2][OH+]CC1CC1,O,189.7

C[Si](C)(C)n1cc(C(=O)OC2NCC(C#N)O2)cn1

ion formed,atom,proton affinity (kcal/mol)
C[Si](C)(C)n1cc(C(=O)OC2NCC(C#N)O2)c[nH+]1,N,224.6
C[Si](C)(C)n1cc(C(=O)OC2[NH2+]CC(C#N)O2)cn1,N,212.6
C[Si](C)(C)n1cc(C(=[OH+])OC2NCC(C#N)O2)cn1,O,212.4
C[Si](C)(C)n1cc(C(=O)OC2NCC(C#[NH+])O2)cn1,N,190.5

PC=CC1CCC1

ion formed,atom,proton affinity (kcal/mol)
[PH3+]C=CC1CCC1,P,210.0

SCOCOCC1CCC1

ion formed,atom,proton affinity (kcal/mol)
SCOC[OH+]CC1CCC1,O,202.5
SC[OH+]COCC1CCC1,O,193.7
[SH2+]COCOCC1CCC1,S,191.5

COC(=O)CC#CCCN

ion formed,atom,proton affinity (kcal/mol)
COC(=O)CC#CCC[NH3+],N,234.4